Calculated geometry of Cc1ccc(/N=C/C=C\CF)cc1, C11H12FN (isolated molecules, Å, at the energy minimum)

Rotational constants (GHz): 2.265, 0.302, 0.280

25
Cc1ccc(/N=C/C=C\CF)cc1
C -0.887 -4.303 1.074
C -0.625 -2.865 0.727
C -1.163 -2.300 -0.432
C -0.903 -0.984 -0.777
C -0.119 -0.181 0.052
N 0.107 1.154 -0.339
C 0.088 2.059 0.568
C 0.366 3.457 0.272
C 0.819 3.920 -0.903
C 1.131 3.107 -2.113
F 1.777 3.922 -3.036
C 0.438 -0.737 1.204
C 0.185 -2.065 1.530
H -0.281 -4.970 0.459
H -0.650 -4.503 2.116
H -1.932 -4.560 0.906
H -1.790 -2.905 -1.075
H -1.312 -0.554 -1.681
H -0.157 1.812 1.605
H 0.193 4.162 1.074
H 0.988 4.983 -1.020
H 0.228 2.715 -2.579
H 1.780 2.264 -1.882
H 1.091 -0.141 1.827
H 0.629 -2.485 2.423